# Conformers (calculated, gas phase, atoms numbered as in the SMILES, hydrogens last, from a machine-learned potential, ±0.1 kcal/mol)

## C#CN1CCC[C@@H](OC)[C@H]1Oc1nc2c([nH]1)NCN2

conformer	shape	ΔE (kcal/mol)
1	C6-C7-O8-C9 -161°; C7-C10-O11-C12 -107°; C10-O11-C12-N13 -3°	0.00
2	C6-C7-O8-C9 -169°; C7-C10-O11-C12 -123°; C10-O11-C12-N13 1°	2.68
3	C6-C7-O8-C9 -78°; C7-C10-O11-C12 -158°; C10-O11-C12-N13 9°	2.87
4	C6-C7-O8-C9 -162°; C7-C10-O11-C12 -102°; C10-O11-C12-N13 -9°	4.36
5	C6-C7-O8-C9 -89°; C7-C10-O11-C12 -58°; C10-O11-C12-N13 -15°	4.59

## C[P@@](CC(F)F)[C@@H]1CCC[C@@H](/C(Cl)=N/c2nnon2)C1

conformer	shape	ΔE (kcal/mol)
1	C1-P2-C3-C4 -92°; P2-C3-C4-F5 55°; C1-P2-C7-C8 -179°; C10-C11-C12-Cl13 60°; C12-N14-C15-N16 103°; P2 on C7 axial; C12 on C11 equatorial	0.00
2	C1-P2-C3-C4 54°; P2-C3-C4-F5 64°; C1-P2-C7-C8 -169°; C10-C11-C12-Cl13 -70°; C12-N14-C15-N16 71°; P2 on C7 axial; C12 on C11 equatorial	0.10
3	C1-P2-C3-C4 -166°; P2-C3-C4-F5 54°; C1-P2-C7-C8 168°; C10-C11-C12-Cl13 61°; C12-N14-C15-N16 120°; P2 on C7 axial; C12 on C11 equatorial	1.42
4	C1-P2-C3-C4 -180°; P2-C3-C4-F5 174°; C1-P2-C7-C8 75°; C10-C11-C12-Cl13 51°; C12-N14-C15-N16 -73°; P2 on C7 equatorial; C12 on C11 axial	2.33
5	C1-P2-C3-C4 -179°; P2-C3-C4-F5 174°; C1-P2-C7-C8 74°; C10-C11-C12-Cl13 65°; C12-N14-C15-N16 81°; P2 on C7 equatorial; C12 on C11 axial	2.41